**Calculated deprotonation enthalpies of CC(F)(CC=O)N1CCC(F)C(COc2cnc[nH]2)([N+](=O)[O-])C1 (gas phase, 298.15 K, from a machine-learned potential, ±0.8 kcal/mol)**

ion formed: atom; deprotonation enthalpy (kcal/mol)
- CC(F)(CC=O)N1CCC(F)C(COc2cnc[n-]2)([N+](=O)[O-])C1: N; 335.0
- CC(F)([CH-]C=O)N1CCC(F)C(COc2cnc[nH]2)([N+](=O)[O-])C1: C; 340.0